Bonds broken and formed (computed, gas phase, 298.15 K, bond dissociation enthalpies in kcal/mol, ±0.5 kcal/mol)

C=CCC=CCOO + chloromethane (CCl) -> CCC=CCOO + vinyl chloride (C=CCl)
Broken: C-C in C=CCC=CCOO 85.9, C-Cl in chloromethane (CCl) 83.6
Formed: C-C in CCC=CCOO 75.2, C-Cl in vinyl chloride (C=CCl) 94.6
ΔH = 169.5 - 169.8 = -0.3 kcal/mol

CC(C)C=CCOO + chlorine (ClCl) -> hydrogen chloride (Cl) + CC(C=CCOO)CCl
Broken: H-C in CC(C)C=CCOO 102.1, Cl-Cl in chlorine (ClCl) 57.8
Formed: H-Cl in hydrogen chloride (Cl) 103.0, C-Cl in CC(C=CCOO)CCl 84.9
ΔH = 159.9 - 187.9 = -28.0 kcal/mol